**Reaction energies, computed (isolated molecules, 298.15 K, ±0.6 kcal/mol)**

reaction                                           heat of reaction (kcal/mol)
CC(C)(C)C1COOC1 + C → CC(C)C + CC1COOC1            3.8
CC(C)(C)C1COOC1 + ClCl → CC(C)(CCl)C1COOC1 + Cl    -28.2
CC(C)(C)C1COOC1 + C → CC + CC(C)C1COOC1            4.0
CC(C)(C)C1COOC1 + ClCl → CC(C)(C)C1(Cl)COOC1 + Cl  -29.1